# Computed enthalpies of isomers (gas phase, 298.15 K, from a machine-learned potential, ±1.1 kJ/mol)

## C13H23N7O4

isomer: enthalpy above the lowest of these (kJ/mol)
CC(C)[C@@H](NN)N(C)c1nnc(C(=O)O)n1C(=O)O[C@@H]1CCNC1: 0
CC(C)[C@@H](NN)N(C)c1nnc(C(=O)O)n1C(=O)O[C@H]1CCNC1: 4

## C10H21P

CC(C)[C@@H]1CC[C@H](P(C)C)C1: 0
CC(C)[C@@H]1CC[C@@H](P(C)C)C1: 0

## C8H16N2O4S

CO[C@@H]1C[C@@H](NC(C)=O)C[C@H]1S(N)(=O)=O: 2
CO[C@@H]1C[C@H](NC(C)=O)C[C@H]1S(N)(=O)=O: 0
CO[C@@H]1C[C@H](NC(C)=O)C[C@@H]1S(N)(=O)=O: 7
CO[C@@H]1C[C@@H](NC(C)=O)C[C@@H]1S(N)(=O)=O: 16

## C10H10O4

CC(=O)[C@@H]1C(=O)OC[C@@H]1c1ccco1: 12
CC(=O)[C@@H]1C(=O)OC[C@H]1c1ccco1: 0

## C16H23NO

C=C[C@@H](OC/C=C\c1ccc(N)cc1)C(C)(C)C: 6
C=C[C@@H](OC/C=C/c1ccc(N)cc1)C(C)(C)C: 0

## C13H17NO3

CO/C(CCc1ccccc1)=N\CCC(=O)O: 24
CO/C(CCc1ccccc1)=N/CCC(=O)O: 0